## Bonds broken and formed, computed (isolated molecules, 298.15 K, bond dissociation enthalpies in kcal/mol, ±0.5 kcal/mol)

CCc1cocn1 + CCl (chloromethane) → C (methane) + CCc1coc(Cl)n1
Broken: H-C in CCc1cocn1 118.5, C-Cl in CCl (chloromethane) 83.6
Formed: H-C in C (methane) 104.7, C-Cl in CCc1coc(Cl)n1 99.4
ΔH = 202.1 - 204.1 = -2.0 kcal/mol

CCc1nc(C(=O)O)co1 + Cl (hydrogen chloride) → CCl (chloromethane) + Cc1nc(C(=O)O)co1
Broken: C-C in CCc1nc(C(=O)O)co1 79.0, Cl-H in Cl (hydrogen chloride) 103.0
Formed: C-Cl in CCl (chloromethane) 83.6, C-H in Cc1nc(C(=O)O)co1 91.3
ΔH = 182.0 - 174.9 = 7.1 kcal/mol

CCc1nc(C(=O)OC)co1 + CCl (chloromethane) → COC(=O)c1coc(C(C)C)n1 + Cl (hydrogen chloride)
Broken: C-H in CCc1nc(C(=O)OC)co1 87.3, C-Cl in CCl (chloromethane) 83.6
Formed: C-C in COC(=O)c1coc(C(C)C)n1 76.9, H-Cl in Cl (hydrogen chloride) 103.0
ΔH = 170.9 - 179.9 = -9.0 kcal/mol

CCc1nc(C(C)C)co1 + ClCl (chlorine) → CC(C)c1coc(Cl)n1 + CCCl (chloroethane)
Broken: C-C in CCc1nc(C(C)C)co1 111.8, Cl-Cl in ClCl (chlorine) 57.8
Formed: C-Cl in CC(C)c1coc(Cl)n1 99.2, C-Cl in CCCl (chloroethane) 84.7
ΔH = 169.6 - 183.9 = -14.3 kcal/mol